A distorted molecule, calculated forces (eV/Å, ±0.009) and positions (Å). Atoms in the order of the SMILES, hydrogens last

C#CCCC(CO)CO:

Energy above the relaxed shape: 0.36 eV

21
forces, positions
C 0.09 -0.02 0.02 2.68 -0.97 -1.36
C 0.06 0.09 -0.01 1.53 -0.75 -1.62
C 3.11 4.97 0.20 0.13 -0.43 -1.93
C 0.06 0.12 0.02 -0.51 0.55 -0.94
C -0.02 0.00 -0.02 -0.99 -0.07 0.37
C 0.03 -0.02 0.00 0.08 -0.88 1.11
O 0.03 0.00 -0.05 1.22 -0.10 1.47
C 0.04 -0.02 -0.01 -1.57 1.01 1.29
O -0.01 0.01 -0.01 -0.64 2.03 1.61
H -0.04 0.01 -0.01 3.70 -1.19 -1.15
H -3.30 -5.26 -0.22 -0.38 -1.25 -1.97
H 0.06 0.10 0.00 0.11 0.00 -2.93
H -0.02 0.01 0.01 0.19 1.36 -0.73
H -0.01 0.00 0.00 -1.37 1.01 -1.43
H 0.00 0.00 0.00 -1.80 -0.77 0.15
H -0.01 0.02 0.02 0.39 -1.74 0.52
H -0.01 -0.01 0.00 -0.34 -1.25 2.04
H -0.03 0.00 0.04 1.79 -0.07 0.69
H -0.01 0.01 0.00 -2.41 1.50 0.79
H -0.01 0.00 0.01 -1.95 0.53 2.20
H 0.00 -0.01 0.00 0.19 1.59 1.83